Calculated positions (bohr) and forces (hartree/bohr, ±0.00018), distorted molecules. Atoms in the order of the SMILES, hydrogens last

CC(=O)Oc1ccc(Oc2ccccc2)cc1

Energy above the relaxed shape: 0.1138 hartree

atom x y z Fx Fy Fz
C1 -3.516 10.138 -1.342 0.0472 0.0039 0.1259
C2 -2.436 7.686 -0.509 0.0001 -0.0136 -0.0753
O3 -0.919 7.215 1.005 0.0259 -0.0012 0.0549
O4 -2.981 5.852 -2.393 -0.0253 0.0293 0.0163
C5 -2.171 3.499 -1.995 0.0648 -0.0856 -0.0633
C6 -2.584 1.893 0.077 -0.0037 0.0687 -0.0421
C7 -1.796 -0.528 0.203 0.0250 -0.0033 -0.0521
C8 -0.425 -1.472 -1.848 -0.0144 0.0031 0.0300
O9 0.264 -3.937 -1.895 0.0224 -0.0124 0.0237
C10 1.486 -4.819 0.325 -0.0243 -0.0691 -0.0287
C11 3.015 -3.469 1.881 0.0133 -0.0569 0.0391
C12 4.294 -4.681 4.014 -0.0480 0.0272 -0.0759
C13 3.970 -7.196 4.220 0.0226 -0.0349 0.0716
C14 2.449 -8.679 2.713 -0.0361 0.0156 -0.0602
C15 1.100 -7.544 0.618 0.0880 0.0731 0.0960
C16 0.204 0.013 -3.892 0.0527 -0.0558 -0.0736
C17 -0.566 2.354 -4.274 -0.0780 0.1037 0.0812
H18 -5.378 9.946 -1.376 -0.0832 -0.0019 -0.0093
H19 -2.755 10.754 -2.929 0.0329 0.0231 -0.0753
H20 -2.976 11.478 0.281 -0.0110 -0.0149 -0.0276
H21 -3.545 2.825 1.498 -0.0213 0.0071 0.0366
H22 -2.294 -1.556 1.764 -0.0061 -0.0306 0.0334
H23 3.188 -1.619 1.507 0.0103 0.0675 -0.0069
H24 5.270 -3.527 5.266 0.0194 0.0128 0.0205
H25 4.812 -8.030 6.032 -0.0106 0.0044 -0.0323
H26 2.240 -10.679 2.970 0.0019 -0.0042 0.0056
H27 0.041 -8.419 -0.642 -0.0480 -0.0442 -0.0524
H28 1.411 -0.884 -5.556 -0.0258 0.0127 0.0414
H29 -0.363 3.850 -5.706 0.0094 -0.0236 -0.0013

Bond to hydrogen, length, relaxed length, force on H away from its neighbour:
C1–H18 1.872 2.055 0.0831
C1–H19 1.865 2.058 0.0851
C1–H20 2.173 2.049 -0.0325
C6–H21 1.952 2.040 0.0405
C7–H22 1.934 2.042 0.0448
C11–H23 1.895 2.043 0.0682
C12–H24 1.963 2.043 0.0303
C13–H25 2.165 2.043 -0.0328
C14–H26 2.027 2.043 0.0047
C15–H27 1.864 2.041 0.0834
C16–H28 2.243 2.041 -0.0497
C17–H29 2.081 2.040 -0.0152

C=C[C@H](OC/C=C\C=O)C(=C)C

Energy above the relaxed shape: 0.0184 hartree

atom x y z Fx Fy Fz
C1 4.586 3.833 1.837 0.0135 -0.0311 0.0302
C2 4.280 1.369 2.456 0.0012 0.0158 -0.0081
C3 2.485 -0.442 1.131 0.0162 0.0159 -0.0055
O4 1.440 0.790 -0.992 0.0084 0.0346 0.0219
C5 -0.078 -0.708 -2.428 0.0034 -0.0062 -0.0403
C6 -1.007 0.828 -4.635 -0.0191 -0.0005 0.0118
C7 -3.400 0.918 -5.500 0.0152 -0.0108 0.0025
C8 -5.471 -0.639 -4.567 0.0089 -0.0006 0.0090
O9 -7.533 -0.603 -5.528 -0.0140 -0.0021 -0.0045
C10 0.512 -1.352 2.951 0.0223 -0.0607 0.0016
C11 0.715 -3.813 3.694 -0.0605 0.0391 0.0233
C12 -1.414 0.391 3.851 0.0288 0.0413 0.0172
H13 3.545 4.582 0.321 -0.0096 0.0124 -0.0154
H14 5.899 4.998 2.947 -0.0081 -0.0048 -0.0096
H15 5.360 0.514 3.988 -0.0032 0.0025 -0.0022
H16 3.629 -1.981 0.334 -0.0027 -0.0067 0.0097
H17 -1.543 -1.612 -1.420 -0.0202 -0.0063 0.0157
H18 1.059 -2.225 -3.206 0.0053 -0.0115 -0.0054
H19 0.366 2.046 -5.479 0.0089 0.0034 -0.0044
H20 -3.882 1.975 -7.145 -0.0008 0.0105 -0.0078
H21 -5.067 -1.857 -2.927 -0.0024 -0.0009 0.0004
H22 -0.725 -4.654 4.994 0.0153 0.0116 -0.0094
H23 1.962 -5.098 2.952 0.0337 -0.0230 -0.0183
H24 -2.608 -0.345 5.246 -0.0184 -0.0181 0.0166
H25 -2.486 1.141 2.339 -0.0126 0.0092 -0.0162
H26 -0.455 2.049 4.802 -0.0092 -0.0131 -0.0131

Bond to hydrogen, length, relaxed length, force on H away from its neighbour:
C1–H13 1.986 2.038 0.0215
C1–H14 2.077 2.041 -0.0129
C2–H15 2.060 2.047 -0.0044
C3–H16 2.077 2.077 -0.0002
C5–H17 1.995 2.062 0.0256
C5–H18 2.049 2.075 0.0135
C6–H19 2.020 2.048 0.0099
C7–H20 2.014 2.044 0.0121
C8–H21 2.082 2.080 0.0004
C11–H22 2.114 2.044 -0.0208
C11–H23 1.938 2.045 0.0439
C12–H24 1.978 2.055 0.0295
C12–H25 1.999 2.061 0.0225
C12–H26 2.138 2.059 -0.0201